Distorted molecules, computed positions (Å), relaxed positions (Å), forces (kJ/mol/Å, ±0.9) and work on the way back, half of force times distance (kJ/mol). Atoms in the order of the SMILES, hydrogens last

CSC(=O)CBr

Positions:
C1 -0.320 1.458 1.606
S2 0.520 -0.120 1.117
C3 0.052 -0.076 -0.590
O4 -0.694 0.754 -1.042
C5 0.453 -1.220 -1.402
Br6 -0.842 -2.767 -1.361
H7 -1.371 1.204 1.451
H8 -0.076 1.511 2.750
H9 0.015 2.226 1.045
H10 1.473 -1.666 -0.900
H11 0.750 -1.036 -2.471

Relaxed positions:
C1 -0.320 1.360 1.612
S2 0.556 -0.110 1.066
C3 0.019 -0.127 -0.611
O4 -0.695 0.715 -1.097
C5 0.546 -1.307 -1.396
Br6 -0.778 -2.723 -1.363
H7 -1.390 1.217 1.492
H8 -0.074 1.498 2.661
H9 0.002 2.219 1.033
H10 1.453 -1.717 -0.966
H11 0.685 -1.024 -2.433

Forces:
C1 -62.4 -395.0 358.8
S2 20.1 73.3 -22.5
C3 -151.1 30.2 41.7
O4 -1.2 80.0 -7.3
C5 396.9 -319.6 -8.4
Br6 67.6 115.6 -0.2
H7 12.3 60.5 12.9
H8 -50.6 26.1 -217.2
H9 101.3 240.1 -154.8
H10 -243.4 74.5 -114.1
H11 -89.4 14.1 110.9

Work:
C1 20.4
S2 1.3
C3 1.3
O4 -1.4
C5 32.3
Br6 4.7
H7 0.5
H8 9.4
H9 -0.6
H10 4.3
H11 5.1

Sum of the work: 77.5 kJ/mol. Energy above the relaxed shape: 80.5 kJ/mol

CP(C)/N=C\C=C\C(N)=O

Positions:
C1 0.807 -1.922 0.983
P2 -1.055 -1.621 1.101
C3 -1.663 -3.402 0.951
N4 -1.381 -1.064 -0.505
C5 -0.994 -0.075 -0.988
C6 -0.192 1.017 -0.334
C7 0.314 2.109 -0.916
C8 1.106 3.085 -0.248
N9 1.525 4.130 -1.037
O10 1.427 2.975 0.963
H11 1.277 -1.048 1.051
H12 1.114 -2.606 1.940
H13 0.972 -2.503 0.039
H14 -2.742 -3.301 0.767
H15 -1.413 -3.910 1.866
H16 -1.162 -3.845 0.125
H17 -1.258 0.179 -2.013
H18 0.004 0.853 0.734
H19 0.138 2.262 -1.968
H20 1.193 4.250 -1.889
H21 2.049 4.791 -0.542

Relaxed positions:
C1 0.740 -1.977 1.027
P2 -1.067 -1.657 1.096
C3 -1.655 -3.377 0.921
N4 -1.376 -1.153 -0.529
C5 -0.962 -0.040 -1.002
C6 -0.166 0.975 -0.316
C7 0.325 2.042 -0.958
C8 1.129 3.058 -0.227
N9 1.521 4.120 -0.982
O10 1.429 2.942 0.946
H11 1.301 -1.045 1.056
H12 1.017 -2.568 1.901
H13 1.003 -2.531 0.124
H14 -2.735 -3.370 0.781
H15 -1.431 -3.926 1.835
H16 -1.189 -3.873 0.071
H17 -1.234 0.196 -2.032
H18 0.022 0.879 0.747
H19 0.150 2.173 -2.021
H20 1.174 4.260 -1.911
H21 2.006 4.870 -0.525

Forces:
C1 -236.2 -528.6 127.0
P2 34.0 -66.9 36.8
C3 -11.4 200.3 -6.0
N4 -268.0 -805.6 383.9
C5 312.7 853.0 -361.2
C6 19.0 -76.1 91.8
C7 -127.7 -147.9 -121.9
C8 151.0 94.7 276.0
N9 84.8 -222.0 472.9
O10 -45.9 48.2 -233.7
H11 207.4 323.8 2.2
H12 -70.1 153.5 -226.3
H13 25.1 60.9 81.8
H14 34.5 -41.0 18.4
H15 -18.3 -21.6 34.2
H16 22.0 -52.9 -69.8
H17 -15.7 4.1 -40.4
H18 -2.8 28.7 -32.1
H19 -10.1 -0.4 -32.7
H20 -151.9 80.0 -424.2
H21 67.5 116.1 23.3

Work:
C1 25.2
P2 0.9
C3 2.5
N4 30.6
C5 22.5
C6 2.7
C7 6.8
C8 3.4
N9 13.9
O10 1.1
H11 3.0
H12 10.7
H13 3.0
H14 1.7
H15 -0.2
H16 2.3
H17 0.2
H18 0.1
H19 0.8
H20 6.5
H21 3.3

Sum of the work: 141.2 kJ/mol. Energy above the relaxed shape: 135.7 kJ/mol

FCNC(=S)NC1CC1

Positions:
F1 -0.428 -2.168 2.495
C2 -1.376 -1.382 2.071
N3 -0.981 -0.485 1.001
C4 -0.354 0.663 1.230
S5 -0.232 1.494 2.612
N6 0.265 1.254 0.070
C7 0.166 0.701 -1.211
C8 1.360 0.765 -2.115
C9 0.943 -0.535 -1.573
H10 -2.265 -1.963 1.588
H11 -1.743 -0.684 2.863
H12 -0.818 -1.006 0.108
H13 0.492 2.176 0.232
H14 -0.857 0.836 -1.742
H15 1.230 1.019 -3.107
H16 2.256 1.301 -1.609
H17 0.543 -1.324 -2.157
H18 1.592 -0.886 -0.766

Relaxed positions:
F1 -0.404 -2.156 2.487
C2 -1.411 -1.312 2.042
N3 -0.952 -0.490 0.986
C4 -0.340 0.715 1.196
S5 -0.314 1.517 2.648
N6 0.247 1.239 0.093
C7 0.161 0.702 -1.226
C8 1.383 0.809 -2.082
C9 0.969 -0.532 -1.550
H10 -2.217 -1.947 1.684
H11 -1.717 -0.685 2.873
H12 -0.789 -0.932 0.098
H13 0.589 2.177 0.220
H14 -0.798 0.807 -1.719
H15 1.240 1.011 -3.131
H16 2.250 1.269 -1.632
H17 0.545 -1.246 -2.240
H18 1.560 -0.947 -0.747

Forces:
F1 166.8 -135.8 59.2
C2 -407.9 224.2 -146.9
N3 5.1 -270.8 -95.2
C4 172.1 183.3 -282.6
S5 -16.9 37.9 139.5
N6 -141.7 -333.8 192.9
C7 -220.0 31.8 -185.8
C8 196.8 161.4 236.3
C9 93.2 -37.2 159.0
H10 154.3 53.9 119.3
H11 28.9 -92.6 -26.9
H12 -3.1 121.1 99.0
H13 58.2 203.1 10.2
H14 166.3 -33.0 82.5
H15 -34.8 32.8 -174.3
H16 -145.0 -121.2 -101.6
H17 -43.1 -22.7 -61.3
H18 -29.2 -2.3 -23.3

Work:
F1 0.9
C2 17.1
N3 1.5
C4 10.8
S5 3.6
N6 6.0
C7 2.0
C8 9.7
C9 3.0
H10 9.9
H11 0.3
H12 3.9
H13 2.9
H14 6.3
H15 1.8
H16 3.5
H17 1.6
H18 0.3

Sum of the work: 85.1 kJ/mol. Energy above the relaxed shape: 87.2 kJ/mol

CCCO/C=C/C(C)=O

Positions:
C1 -2.313 2.530 1.279
C2 -2.236 0.884 1.417
C3 -1.253 0.022 0.594
O4 0.047 0.582 0.779
C5 0.912 -0.119 0.046
C6 0.572 -1.131 -0.927
C7 1.686 -1.916 -1.691
C8 3.227 -1.494 -1.499
O9 1.558 -2.782 -2.412
H10 -2.804 2.947 1.830
H11 -1.129 2.738 1.094
H12 -2.515 2.416 0.032
H13 -3.182 0.548 1.439
H14 -1.756 0.905 2.514
H15 -1.669 0.137 -0.392
H16 -1.464 -0.935 0.926
H17 1.922 0.071 0.149
H18 -0.333 -1.625 -1.139
H19 3.530 -1.607 -0.405
H20 3.763 -1.980 -2.080
H21 3.229 -0.362 -1.807

Relaxed positions:
C1 -2.135 2.419 1.084
C2 -2.166 0.960 1.515
C3 -1.344 0.067 0.617
O4 0.022 0.469 0.730
C5 0.910 -0.206 -0.011
C6 0.669 -1.225 -0.852
C7 1.737 -1.892 -1.607
C8 3.165 -1.419 -1.452
O9 1.469 -2.819 -2.349
H10 -2.754 3.032 1.736
H11 -1.120 2.810 1.114
H12 -2.509 2.528 0.065
H13 -3.191 0.585 1.502
H14 -1.802 0.857 2.538
H15 -1.656 0.166 -0.427
H16 -1.429 -0.982 0.908
H17 1.908 0.179 0.149
H18 -0.323 -1.617 -1.018
H19 3.489 -1.500 -0.414
H20 3.801 -2.035 -2.079
H21 3.260 -0.376 -1.752

Forces:
C1 1347.0 -1193.0 -1686.7
C2 456.5 353.4 449.1
C3 -261.5 439.9 52.4
O4 -42.4 -136.8 -42.2
C5 -220.6 -362.6 -361.3
C6 323.0 108.3 142.7
C7 333.8 632.3 526.1
C8 -625.7 674.2 621.3
O9 -261.1 -550.3 -445.7
H10 -942.4 814.7 1025.9
H11 -282.8 40.3 135.9
H12 -57.9 163.5 310.4
H13 -300.8 -161.3 3.9
H14 -132.5 -93.3 -174.3
H15 79.4 -16.6 -105.9
H16 75.8 -209.2 62.3
H17 166.1 85.3 48.2
H18 -132.8 16.7 13.1
H19 -24.3 29.4 -142.5
H20 461.7 -450.3 -509.4
H21 41.4 -185.2 76.5

Work:
C1 350.5
C2 51.4
C3 22.4
O4 9.3
C5 26.3
C6 15.9
C7 38.2
C8 59.3
O9 7.8
H10 -37.2
H11 1.5
H12 14.1
H13 -1.5
H14 3.2
H15 2.1
H16 5.7
H17 3.4
H18 0.2
H19 2.7
H20 20.9
H21 4.0

Sum of the work: 600.4 kJ/mol. Energy above the relaxed shape: 561.0 kJ/mol

C=CC/C=C\[C@@H]1CO1

Positions:
C1 1.605 0.383 -2.334
C2 1.412 1.389 -1.383
C3 0.947 1.317 0.040
C4 1.006 -0.253 0.491
C5 0.015 -0.929 0.830
C6 -1.464 -0.546 0.688
C7 -2.434 -1.128 1.619
O8 -2.365 -1.662 0.240
H9 2.051 0.587 -3.265
H10 1.441 -0.511 -1.885
H11 1.535 2.500 -1.779
H12 1.535 1.904 0.698
H13 -0.001 1.808 0.100
H14 1.997 -0.555 0.578
H15 0.077 -1.941 1.237
H16 -1.772 0.479 0.232
H17 -2.148 -1.880 2.338
H18 -3.429 -0.628 1.811

Relaxed positions:
C1 1.634 0.406 -2.262
C2 1.423 1.411 -1.414
C3 0.934 1.263 0.002
C4 0.985 -0.144 0.512
C5 -0.055 -0.929 0.807
C6 -1.478 -0.571 0.678
C7 -2.476 -1.167 1.571
O8 -2.334 -1.639 0.234
H9 1.977 0.593 -3.270
H10 1.461 -0.622 -1.973
H11 1.599 2.428 -1.746
H12 1.555 1.892 0.647
H13 -0.073 1.676 0.075
H14 1.979 -0.557 0.637
H15 0.126 -1.936 1.165
H16 -1.718 0.384 0.227
H17 -2.144 -1.857 2.337
H18 -3.393 -0.630 1.776

Forces:
C1 -30.2 424.1 337.0
C2 74.1 189.6 -331.6
C3 6.0 -336.5 -89.2
C4 261.9 662.0 -147.7
C5 -620.3 -333.3 121.4
C6 -33.1 70.9 -56.4
C7 -166.2 -22.2 -103.0
O8 110.2 149.4 116.2
H9 4.5 -3.5 -86.3
H10 -22.8 -307.8 19.6
H11 -4.7 -215.8 83.7
H12 106.6 28.9 48.9
H13 -96.8 -24.9 8.5
H14 145.5 -77.0 19.5
H15 26.5 13.5 -23.3
H16 80.5 -194.7 70.4
H17 21.9 17.0 21.4
H18 136.4 -39.5 -8.9

Work:
C1 16.6
C2 7.6
C3 10.7
C4 31.8
C5 20.3
C6 -0.4
C7 6.4
O8 3.1
H9 0.0
H10 16.0
H11 9.0
H12 -0.4
H13 5.0
H14 -0.7
H15 1.5
H16 11.2
H17 0.2
H18 2.7

Sum of the work: 140.8 kJ/mol. Energy above the relaxed shape: 147.3 kJ/mol

CC(=O)[C@@H](O)C(=O)CCN

Positions:
C1 1.701 1.520 -1.102
C2 0.988 1.240 0.266
O3 0.379 2.051 0.928
C4 1.196 -0.099 0.890
O5 0.590 -0.158 2.200
C6 0.628 -1.151 -0.066
O7 1.293 -1.675 -0.861
C8 -0.838 -1.804 0.225
C9 -1.741 -0.499 0.080
N10 -1.563 0.106 -1.122
H11 1.095 0.949 -1.800
H12 2.632 1.154 -1.116
H13 1.670 2.592 -1.286
H14 2.184 -0.387 0.988
H15 0.143 0.846 2.384
H16 -0.996 -2.484 -0.579
H17 -0.874 -2.185 1.247
H18 -2.936 -0.980 0.213
H19 -1.718 0.205 0.916
H20 -2.227 1.068 -1.074
H21 -1.831 -0.514 -1.925

Relaxed positions:
C1 1.639 1.504 -1.029
C2 1.008 1.266 0.303
O3 0.415 2.116 0.933
C4 1.153 -0.118 0.947
O5 0.543 -0.127 2.204
C6 0.594 -1.207 0.026
O7 1.285 -1.632 -0.871
C8 -0.810 -1.688 0.282
C9 -1.812 -0.547 0.133
N10 -1.552 0.161 -1.121
H11 1.107 0.917 -1.775
H12 2.675 1.167 -1.023
H13 1.581 2.560 -1.272
H14 2.226 -0.320 1.026
H15 0.247 0.786 2.345
H16 -1.010 -2.478 -0.441
H17 -0.876 -2.098 1.289
H18 -2.824 -0.956 0.210
H19 -1.683 0.162 0.947
H20 -2.153 0.970 -1.203
H21 -1.752 -0.438 -1.912

Forces:
C1 -445.3 101.4 148.7
C2 172.4 94.1 -42.7
O3 -31.4 51.8 -52.9
C4 -299.5 -6.8 112.0
O5 -115.0 319.6 -33.3
C6 -371.2 -159.0 348.5
O7 271.3 -95.8 -310.9
C8 148.9 448.6 45.6
C9 -423.2 -472.9 326.4
N10 -159.0 425.3 -304.0
H11 1.8 22.0 -41.0
H12 332.3 -129.5 12.3
H13 -7.0 -15.1 -13.4
H14 216.2 -12.9 4.6
H15 184.2 -357.9 -116.7
H16 -25.0 -60.9 -28.1
H17 -7.2 -14.5 -33.3
H18 259.5 116.0 -18.5
H19 62.3 -30.8 -14.9
H20 224.8 -335.8 -88.9
H21 10.1 113.1 100.3

Work:
C1 18.4
C2 2.2
O3 1.0
C4 9.7
O5 7.6
C6 26.8
O7 -1.6
C8 29.4
C9 35.0
N10 10.7
H11 -0.9
H12 6.9
H13 0.5
H14 4.2
H15 22.6
H16 -1.9
H17 -1.3
H18 16.0
H19 1.5
H20 30.5
H21 5.3

Sum of the work: 222.5 kJ/mol. Energy above the relaxed shape: 241.2 kJ/mol